Distorted molecules, computed positions (Å) and forces (meV/Å, ±9). Atoms in the order of the SMILES, hydrogens last

**C=CCC/N=C(/COC(F)(F)F)OC**

Energy above the relaxed shape: 4943 meV

{"atoms": ["C", "C", "C", "C", "N", "C", "C", "O", "C", "F", "F", "F", "O", "C", "H", "H", "H", "H", "H", "H", "H", "H", "H", "H", "H", "H"],
 "positions": [[0.253, -2.45, 1.598], [1.189, -2.337, 0.688], [1.079, -2.765, -0.822], [1.058, -1.435, -1.759], [-0.098, -0.664, -1.547], [-0.042, 0.271, -0.507], [-1.261, 1.069, -0.32], [-1.086, 2.445, -0.691], [-1.964, 3.291, -0.289], [-1.835, 4.338, -0.656], [-3.223, 2.921, -0.663], [-2.003, 3.303, 1.062], [1.203, 0.695, 0.033], [0.901, 1.309, 1.268], [0.29, -2.225, 2.488], [-0.837, -2.841, 1.178], [2.066, -1.955, 0.876], [0.096, -3.175, -1.112], [1.932, -3.302, -1.011], [2.029, -0.963, -1.546], [1.078, -1.808, -2.75], [-2.098, 0.562, -0.995], [-1.67, 1.02, 0.745], [2.1, 1.526, 1.548], [0.597, 0.627, 1.975], [0.605, 2.362, 1.16]],
 "forces": [[-4653.0, -3375.0, -9751.0], [-3732.0, -2364.0, -3560.0], [-3134.0, 3787.0, 1405.0], [2199.0, -1448.0, 1792.0], [-568.0, 3709.0, 4587.0], [2431.0, -2846.0, -5316.0], [-3621.0, -911.0, 470.0], [2848.0, -2316.0, -1499.0], [-4692.0, -12357.0, 5770.0], [3221.0, 15424.0, -5724.0], [-884.0, -1057.0, -12.0], [-142.0, -168.0, 1430.0], [-3784.0, -1239.0, -1150.0], [7275.0, 3088.0, -476.0], [629.0, 2329.0, 8876.0], [2858.0, 869.0, 1355.0], [4720.0, 1958.0, 1339.0], [699.0, -716.0, 681.0], [1680.0, -1595.0, -1001.0], [-350.0, 431.0, -197.0], [-124.0, -186.0, -1063.0], [1917.0, 1173.0, 1323.0], [718.0, 140.0, -1279.0], [-2928.0, -447.0, 162.0], [-1527.0, -1026.0, 1562.0], [-1055.0, -857.0, 276.0]]}

**CC(=O)CC(=O)O/N=C\Oc1ccccc1**

Energy above the relaxed shape: 2390 meV

{"atoms": ["C", "C", "O", "C", "C", "O", "O", "N", "C", "O", "C", "C", "C", "C", "C", "C", "H", "H", "H", "H", "H", "H", "H", "H", "H", "H", "H"],
 "positions": [[-0.258, 4.495, -0.593], [0.881, 3.625, -0.571], [1.4, 3.161, -1.55], [1.469, 3.402, 0.753], [2.389, 2.143, 0.799], [3.596, 2.099, 1.047], [1.708, 0.904, 0.686], [0.388, 1.06, 0.541], [-0.241, 0.012, 0.408], [0.48, -1.246, 0.155], [-0.299, -2.357, -0.028], [-1.348, -2.681, 0.841], [-1.992, -3.775, 0.568], [-1.644, -4.77, -0.464], [-0.578, -4.345, -1.122], [0.021, -3.209, -1.008], [-0.061, 5.424, -0.05], [-1.1, 3.989, -0.135], [-0.606, 4.724, -1.655], [2.111, 4.209, 1.021], [0.729, 3.306, 1.529], [-1.296, -0.069, 0.132], [-1.636, -1.995, 1.618], [-2.802, -4.1, 1.297], [-2.098, -5.655, -0.529], [-0.321, -5.116, -1.966], [0.93, -2.899, -1.689]],
 "forces": [[-2426.0, 1621.0, -1837.0], [1039.0, -399.0, -423.0], [276.0, -487.0, -914.0], [1567.0, -1964.0, 1146.0], [1771.0, -324.0, 1039.0], [-3543.0, 252.0, -949.0], [2357.0, 794.0, 92.0], [-839.0, 2510.0, 563.0], [117.0, -5108.0, -2152.0], [-1084.0, 2456.0, 692.0], [-332.0, 1548.0, 1641.0], [2031.0, 3535.0, -215.0], [-4272.0, -6586.0, 465.0], [-264.0, 5813.0, 4448.0], [-564.0, -7557.0, -5529.0], [5754.0, 4703.0, -2191.0], [-121.0, -148.0, -43.0], [-152.0, -25.0, 412.0], [745.0, -199.0, 1375.0], [503.0, 771.0, 70.0], [-351.0, -48.0, 224.0], [329.0, 432.0, 544.0], [-10.0, -85.0, 288.0], [818.0, 571.0, -1072.0], [-1684.0, -3097.0, -411.0], [296.0, 1773.0, 1356.0], [-1961.0, -755.0, 1384.0]]}